**Calculated geometry and vibrations (gas phase, Å, at the energy minimum)**

**O/C(=C\c1ccc(Cl)cc1)CC1CC1, C12H13ClO**

Frequencies (harmonic, cm-1): 36, 47, 59, 94, 112, 126, 186, 265, 272, 322, 337, 382, 410, 415, 457, 500, 509, 568, 597, 642, 709, 739, 781, 791, 818, 834, 848, 852, 878, 912, 916, 969, 972, 989, 1018, 1033, 1053, 1077, 1120, 1121, 1140, 1148, 1162, 1198, 1204, 1227, 1229, 1271, 1294, 1316, 1323, 1347, 1399, 1432, 1448, 1472, 1479, 1521, 1530, 1607, 1643, 1720, 3024, 3061, 3141, 3148, 3164, 3177, 3184, 3203, 3210, 3212, 3228, 3242, 3776
Zero-point energy: 5.991 eV
Entropy at 298.15 K (vibrations below 60 cm^-1 counted as 60): 482.9 J/(mol K)
Rotational constants (GHz): 1.950, 0.219, 0.202

27
O/C(=C\c1ccc(Cl)cc1)CC1CC1
C 3.6606 0.9944 -0.4459
O -1.3249 0.7541 -1.7287
C -2.4140 -0.2457 0.0974
C 1.3850 0.1684 -0.6775
C 3.8570 0.8247 -1.8110
C 2.8473 0.3201 -2.6163
C 0.1026 -0.1722 -0.0466
H 2.2746 0.8012 1.1695
C -3.3851 -0.9763 2.3801
H 4.4606 1.3801 0.1685
H -1.8690 -2.0583 1.2051
H -4.1916 -0.2830 2.1924
C -2.0211 -0.4042 2.6549
H -0.4820 1.0751 -2.0662
Cl 5.3862 1.2339 -2.5119
H -3.6704 -1.8745 2.9050
H -3.0294 -0.7554 -0.6486
H -1.3930 -0.9139 3.3695
C 1.6224 -0.0104 -2.0457
H -1.9158 0.6710 2.6407
C 2.4323 0.6658 0.1079
C -1.1101 0.0980 -0.5529
H 3.0238 0.1712 -3.6713
H 0.1340 -0.6213 0.9353
C -2.3047 -1.0778 1.3428
H -2.9334 0.6905 0.3236
H 0.8582 -0.4554 -2.6700

**CP(C)N(C(=O)c1cncnn1)c1cccc(NC(=O)CO)c1, C14H16N5O3P**

Frequencies (harmonic, cm-1): 19, 26, 32, 45, 61, 66, 78, 90, 98, 104, 135, 162, 186, 208, 226, 233, 240, 259, 267, 269, 284, 297, 319, 344, 359, 383, 408, 465, 481, 490, 522, 560, 580, 607, 632, 640, 684, 693, 698, 712, 721, 747, 766, 792, 810, 830, 836, 870, 877, 907, 914, 930, 945, 972, 982, 988, 1002, 1009, 1018, 1036, 1053, 1081, 1091, 1108, 1141, 1172, 1186, 1203, 1207, 1235, 1255, 1298, 1313, 1328, 1334, 1342, 1373, 1378, 1386, 1410, 1451, 1453, 1459, 1466, 1471, 1482, 1486, 1530, 1555, 1585, 1610, 1641, 1655, 1718, 1761, 3030, 3032, 3071, 3116, 3118, 3126, 3132, 3144, 3180, 3193, 3199, 3211, 3212, 3253, 3589, 3857
Zero-point energy: 8.096 eV
Entropy at 298.15 K (vibrations below 60 cm^-1 counted as 60): 663.0 J/(mol K)
Rotational constants (GHz): 0.482, 0.115, 0.105

39
CP(C)N(C(=O)c1cncnn1)c1cccc(NC(=O)CO)c1
C 0.3285 0.6430 2.1312
H 2.5746 1.9950 -1.9713
C 1.0801 1.4787 3.1255
H -0.3839 -5.7160 -1.1714
H -1.9370 2.0880 -0.0573
N 2.3018 1.5946 5.1415
O 0.0220 -5.2689 -1.9154
C -2.4022 -0.8046 -1.7941
N 1.6439 3.5440 3.9243
H -3.0894 -1.2790 -2.4734
N 0.3443 1.0513 0.8213
H 0.5215 -1.4019 -0.1644
C 0.6179 3.5739 -0.3361
H -0.5294 -4.9689 -3.8468
C -1.7440 1.0979 -0.4429
H 1.6664 -0.2080 4.3413
C 1.8642 1.3543 -1.4465
N 1.0542 2.7981 2.9915
O -0.2923 -0.3209 2.5403
C -1.6163 -3.5798 -2.6738
C -0.3624 -0.8755 -0.5010
H -1.7980 -5.6846 -2.8589
H 2.3194 0.3720 -1.3328
N -0.9679 -2.8045 -1.7661
C -0.6015 0.4126 -0.0469
C 2.2435 2.9165 4.9301
H 2.7263 3.5555 5.6553
H -3.5187 1.0074 -1.6362
H 0.9569 1.2675 -2.0433
H 0.2136 4.0645 0.5469
C -0.9887 -4.9559 -2.8599
H -0.1833 3.3119 -1.0262
C 1.6887 0.8670 4.2254
H 1.2991 4.2654 -0.8343
C -1.2626 -1.4910 -1.3696
O -2.5920 -3.2612 -3.3257
H -0.1602 -3.2430 -1.3515
P 1.5915 2.1228 0.1913
C -2.6290 0.4819 -1.3200

**COc1ccc(-c2ccc(CC#N)cc2)cc1, C15H13NO**

Frequencies (harmonic, cm-1): 14, 45, 62, 66, 97, 125, 154, 213, 236, 271, 275, 315, 344, 380, 414, 423, 429, 455, 501, 521, 556, 591, 641, 650, 692, 723, 740, 806, 821, 829, 834, 854, 858, 945, 956, 959, 979, 981, 991, 1020, 1036, 1049, 1085, 1130, 1136, 1183, 1197, 1208, 1213, 1215, 1242, 1281, 1294, 1313, 1323, 1336, 1342, 1361, 1434, 1459, 1473, 1480, 1507, 1517, 1540, 1570, 1610, 1630, 1662, 1665, 2301, 3023, 3054, 3091, 3094, 3160, 3168, 3181, 3183, 3185, 3192, 3197, 3207, 3221
Zero-point energy: 6.541 eV
Entropy at 298.15 K (vibrations below 60 cm^-1 counted as 60): 512.9 J/(mol K)
Rotational constants (GHz): 1.908, 0.166, 0.155

30
COc1ccc(-c2ccc(CC#N)cc2)cc1
H -2.2929 -0.1625 -3.1535
C 0.4398 -0.1879 0.6016
C -3.9348 1.9797 -2.5417
C 2.5553 -1.2087 2.1435
C -4.1069 1.3860 -3.8656
H 1.3322 -0.7742 3.8400
H 4.4504 -3.0463 1.7236
C -2.7816 1.3911 -1.7569
H 5.3229 -2.5334 3.1844
H 1.7021 -0.6259 -1.0738
C 1.3979 -0.7320 2.7623
O 3.5209 -1.6782 2.9756
C -1.4130 1.4527 0.2339
H 3.5425 -1.5300 0.2520
C 4.6879 -2.2004 2.3708
H -3.7917 3.0532 -2.6697
C 2.6561 -1.1778 0.7561
C -0.6709 0.3523 -0.2085
N -4.2340 0.9032 -4.9081
C -1.0095 -0.2146 -1.4375
H -3.0068 2.8213 -0.1695
C 0.3597 -0.2305 1.9997
H -0.4682 -1.0813 -1.7917
H -4.8685 1.8476 -1.9928
C -2.0497 0.2984 -2.2055
H -0.5392 0.1130 2.4936
C 1.6006 -0.6685 0.0023
H 5.2093 -1.4361 1.7921
C -2.4527 1.9628 -0.5282
H -1.1572 1.9271 1.1716

**O=C1[C@H]([SiH3])CC[C@H]1c1ccncc1, C10H13NOSi**

Frequencies (harmonic, cm-1): 29, 38, 87, 113, 131, 161, 206, 255, 261, 348, 386, 403, 475, 505, 537, 597, 621, 639, 677, 698, 746, 760, 803, 845, 881, 888, 903, 938, 949, 960, 965, 978, 994, 1002, 1009, 1017, 1089, 1095, 1107, 1114, 1148, 1170, 1216, 1230, 1247, 1258, 1274, 1297, 1314, 1352, 1358, 1382, 1444, 1499, 1510, 1535, 1605, 1648, 1787, 2247, 2252, 2285, 2993, 3030, 3041, 3046, 3111, 3116, 3170, 3177, 3205, 3213
Zero-point energy: 5.602 eV
Entropy at 298.15 K (vibrations below 60 cm^-1 counted as 60): 460.2 J/(mol K)
Rotational constants (GHz): 1.864, 0.374, 0.327

26
O=C1[C@H]([SiH3])CC[C@H]1c1ccncc1
C -1.1317 -0.3171 -0.1402
H -0.2350 -2.3423 2.3614
H 0.9589 3.1803 -3.2536
C 1.0271 0.8915 -0.7625
H -0.4706 2.2812 -1.4508
C -0.4390 -1.3655 1.9292
H 2.7812 -0.3194 -0.4080
C 0.1819 0.3247 0.3398
C 0.5305 1.9005 -1.5870
O -1.7595 0.0051 -1.1173
C 2.3224 0.4501 -1.0114
H 1.2587 -1.5213 0.6116
H -3.5379 -2.2551 2.4691
H 4.0567 0.6858 -2.2555
H -0.7564 -0.7078 2.7427
H -0.1469 1.1509 0.9844
H 1.5262 -0.3736 1.9267
C -1.5124 -1.4214 0.8309
N 2.5769 1.9794 -2.8497
H -1.4428 -2.3585 0.2694
H -4.2448 -1.3976 0.3289
C 1.3325 2.4010 -2.6023
Si -3.2838 -1.2363 1.4308
H -3.4216 0.1044 2.0358
C 3.0467 1.0194 -2.0536
C 0.7827 -0.7583 1.2312

**O=C1[C@@H]([SiH3])CC[C@H]1c1ccncc1, C10H13NOSi**

Frequencies (harmonic, cm-1): 23, 39, 88, 106, 125, 163, 196, 260, 269, 309, 383, 435, 488, 540, 554, 596, 625, 654, 667, 679, 738, 758, 819, 838, 881, 881, 911, 936, 942, 962, 966, 977, 985, 1002, 1010, 1048, 1053, 1092, 1106, 1113, 1142, 1180, 1209, 1230, 1243, 1255, 1264, 1303, 1317, 1342, 1353, 1385, 1448, 1501, 1515, 1534, 1611, 1650, 1784, 2242, 2255, 2285, 3016, 3044, 3054, 3074, 3095, 3119, 3170, 3171, 3186, 3190
Zero-point energy: 5.603 eV
Entropy at 298.15 K (vibrations below 60 cm^-1 counted as 60): 460.5 J/(mol K)
Rotational constants (GHz): 1.502, 0.417, 0.389

26
O=C1[C@@H]([SiH3])CC[C@H]1c1ccncc1
C -1.0412 -2.2778 -0.3739
C -1.4844 0.0882 -0.1231
C 0.6691 0.7845 1.0480
C 1.2926 1.4296 -0.0180
C 2.2379 2.4108 0.2435
H -2.2022 0.3940 -3.2603
O -1.9955 1.1790 -0.1828
H -0.7906 -3.0471 -1.1037
N 2.6009 2.7878 1.4735
H 1.0431 1.1840 -1.0422
C 1.0364 1.1767 2.3293
Si -1.4531 -0.7740 -2.7716
H -2.9414 -1.2620 -0.9134
C 1.9967 2.1697 2.4889
H 0.7395 -2.2099 0.9170
C 0.2062 -1.5929 0.1973
H -1.5982 -2.7609 0.4306
H -0.8215 -0.5487 1.7675
H 0.9003 -1.3425 -0.6071
H -1.7992 -1.9744 -3.5572
C -1.8609 -1.1164 -0.9613
C -0.3353 -0.3012 0.8167
H 2.7279 2.9241 -0.5735
H 2.2929 2.4835 3.4815
H 0.5820 0.7195 3.1980
H -0.0021 -0.5236 -2.9040

**N=C(F)CF, C2H3F2N**

Frequencies (harmonic, cm-1): 134, 260, 460, 506, 615, 908, 908, 1049, 1054, 1119, 1268, 1309, 1443, 1501, 1792, 3074, 3130, 3525
Zero-point energy: 1.491 eV
Entropy at 298.15 K (vibrations below 60 cm^-1 counted as 60): 298.9 J/(mol K)
Rotational constants (GHz): 10.220, 3.881, 2.864

8
N=C(F)CF
C 0.3021 0.5210 0.5647
F -1.7274 0.4847 -0.5541
H 0.5079 1.5384 0.2356
N -0.3646 -1.1955 -1.1199
H -0.1972 0.5482 1.5319
H 0.5585 -1.5632 -0.9081
F 1.4887 -0.1605 0.6889
C -0.5679 -0.1730 -0.4389